Conformers (computed, gas phase, atoms numbered as in the SMILES, hydrogens last, ±0.1 kcal/mol)

**CS[C@@H](Cl)c1ccc(/C=N\O)cc1NS(=O)(=O)[C@H]1CS[C@@H](C#N)N1**

conformer: shape | ΔE (kcal/mol)
1: C1-S2-C3-Cl4 -174°; S2-C3-C5-C6 126°; C7-C8-C9-N10 -13°; C9-N10-O11-H32 -179°; C12-C13-N14-S15 43° | 0.00
2: C1-S2-C3-Cl4 61°; S2-C3-C5-C6 118°; C7-C8-C9-N10 -161°; C9-N10-O11-H32 180°; C12-C13-N14-S15 -28° | 0.51
3: C1-S2-C3-Cl4 56°; S2-C3-C5-C6 121°; C7-C8-C9-N10 5°; C9-N10-O11-H32 180°; C12-C13-N14-S15 30° | 1.58
4: C1-S2-C3-Cl4 66°; S2-C3-C5-C6 -18°; C7-C8-C9-N10 156°; C9-N10-O11-H32 -175°; C12-C13-N14-S15 87° | 2.38
5: C1-S2-C3-Cl4 -75°; S2-C3-C5-C6 87°; C7-C8-C9-N10 -158°; C9-N10-O11-H32 178°; C12-C13-N14-S15 -6° | 4.21

**CC[C@@H](O)c1nncc(NOC(C)=O)c1Cl**

1: C1-C2-C3-O4 -64°; C2-C3-O4-H23 106°; C2-C3-C5-N6 -105°; C8-C9-N10-O11 -25°; C9-N10-O11-C12 -124°; hydrogen bond O4-H···N6 1.98 Å; hydrogen bond N10-H···O14 1.99 Å | 0.00
2: C1-C2-C3-O4 -64°; C2-C3-O4-H23 105°; C2-C3-C5-N6 -104°; C8-C9-N10-O11 25°; C9-N10-O11-C12 112°; hydrogen bond O4-H···N6 1.98 Å; hydrogen bond N10-H···O14 2.02 Å | 0.06
3: C1-C2-C3-O4 175°; C2-C3-O4-H23 81°; C2-C3-C5-N6 -81°; C8-C9-N10-O11 -24°; C9-N10-O11-C12 -118°; hydrogen bond O4-H···N6 2.16 Å; hydrogen bond N10-H···O14 2.00 Å | 0.67
4: C1-C2-C3-O4 174°; C2-C3-O4-H23 80°; C2-C3-C5-N6 -79°; C8-C9-N10-O11 24°; C9-N10-O11-C12 114°; hydrogen bond O4-H···N6 2.18 Å; hydrogen bond N10-H···O14 2.01 Å | 0.73
5: C1-C2-C3-O4 174°; C2-C3-O4-H23 81°; C2-C3-C5-N6 -80°; C8-C9-N10-O11 30°; C9-N10-O11-C12 -105°; hydrogen bond O4-H···N6 2.16 Å | 3.28

**C#Cc1ccccc1O**

1: C7-C8-O9-H15 180° | 0.00
2: C7-C8-O9-H15 0° | 3.64

**COC(=O)c1ccccc1OCc1ncc(C(=O)O)o1**

1: C1-O2-C3-O4 -3°; O2-C3-C5-C6 139°; C9-C10-O11-C12 75°; C10-O11-C12-C13 62°; O11-C12-C13-N14 -115° | 0.00
2: C1-O2-C3-O4 3°; O2-C3-C5-C6 -155°; C9-C10-O11-C12 85°; C10-O11-C12-C13 170°; O11-C12-C13-N14 104° | 0.56
3: C1-O2-C3-O4 -1°; O2-C3-C5-C6 150°; C9-C10-O11-C12 -4°; C10-O11-C12-C13 -71°; O11-C12-C13-N14 129° | 1.16
4: C1-O2-C3-O4 -4°; O2-C3-C5-C6 138°; C9-C10-O11-C12 84°; C10-O11-C12-C13 69°; O11-C12-C13-N14 90° | 1.63